Bond strengths of NC1OC1c1cccs1 (calculated, isolated molecules, 298.15 K, from a machine-learned potential, ±0.5 kcal/mol)

bond: radicals formed | bond dissociation enthalpy (kcal/mol)
- C-N: [NH2] + [CH]1OC1c1cccs1 | 97.9
- C-C: NC1[CH]O1 + [c]1cccs1 | 111.8
- N-H: [NH]C1OC1c1cccs1 + [H] | 100.1
- C-H: N[C]1OC1c1cccs1 + [H] | 101.6
- C-H: NC1O[C]1c1cccs1 + [H] | 92.6
- C-H: NC1OC1c1[c]ccs1 + [H] | 116.4
- C-H: NC1OC1c1c[c]cs1 + [H] | 115.5
- C-H: NC1OC1c1cc[c]s1 + [H] | 117.8